# Enthalpies of isomers, calculated (gas phase, 298.15 K, from a machine-learned potential, ±1.7 kJ/mol)

## C13H10N4O3S

| isomer | ΔH relative to the lowest isomer listed (kJ/mol) |
| --- | --- |
| COC(=O)/C(=C(\C#CS)NO)c1cccc2ncnnc12 | 21.6 |
| COC(=O)/C(=C(/C#CS)NO)c1cccc2ncnnc12 | 0.0 |

## C10H20O

| isomer | ΔH relative to the lowest isomer listed (kJ/mol) |
| --- | --- |
| CO[C@H]1CCC[C@@H]1C(C)(C)C | 59.5 |
| COC1(C(C)C)CCCCC1 | 46.1 |
| CC(C)[C@H]1CC[C@@H](CCO)C1 | 31.6 |
| CC[C@H]1C[C@H](C(C)(C)C)CO1 | 38.4 |
| C=C(C)[C@H](CO)CC(C)(C)C | 75.3 |
| CC(C)CC(=O)CC(C)(C)C | 0.0 |